# Calculated conformers (gas phase, atoms numbered as in the SMILES, hydrogens last, ±0.1 kcal/mol)

## C#CCC#CCS(C)(=O)=O

conformer	shape	energy above the lowest (kcal/mol)
1	C5-C6-S7-C8 -56°	0.00
2	C5-C6-S7-C8 -57°	0.03
3	C5-C6-S7-C8 -59°	0.18
4	C5-C6-S7-C8 180°	2.36
5	C5-C6-S7-C8 -180°	2.51

## CC(=O)OC1=C[C@H]1N(C)C

conformer	shape	energy above the lowest (kcal/mol)
1	C1-C2-O4-C5 -178°; C2-O4-C5-C6 -175°; C6-C7-N8-C9 41°	0.00
2	C1-C2-O4-C5 176°; C2-O4-C5-C6 168°; C6-C7-N8-C9 -79°	0.19

## CC(=O)NCNC(=O)OCO

conformer	shape	energy above the lowest (kcal/mol)
1	C1-C2-N4-C5 -175°; C2-N4-C5-N6 69°; N4-C5-N6-C7 71°; C5-N6-C7-O8 13°; N6-C7-O9-C10 -177°; hydrogen bond O11-H···O8 2.17 Å	0.00
2	C1-C2-N4-C5 -171°; C2-N4-C5-N6 67°; N4-C5-N6-C7 70°; C5-N6-C7-O8 13°; N6-C7-O9-C10 -178°; hydrogen bond O11-H···O8 2.17 Å	0.06
3	C1-C2-N4-C5 -172°; C2-N4-C5-N6 68°; N4-C5-N6-C7 70°; C5-N6-C7-O8 10°; N6-C7-O9-C10 178°; hydrogen bond O11-H···O8 2.18 Å	0.14
4	C1-C2-N4-C5 171°; C2-N4-C5-N6 -68°; N4-C5-N6-C7 -69°; C5-N6-C7-O8 166°; N6-C7-O9-C10 -177°; hydrogen bond O11-H···O8 2.18 Å	1.49
5	C1-C2-N4-C5 171°; C2-N4-C5-N6 -68°; N4-C5-N6-C7 -68°; C5-N6-C7-O8 -12°; N6-C7-O9-C10 179°	4.29

## CC[Si@](CCl)(c1cnnnc1S)[C@@H](O)CO

conformer	shape	energy above the lowest (kcal/mol)
1	C1-C2-Si3-C4 176°; C2-Si3-C4-Cl5 176°; C2-Si3-C6-C7 -124°; N10-C11-S12-H25 -3°; C2-Si3-C13-O14 -179°	0.00
2	C1-C2-Si3-C4 -42°; C2-Si3-C4-Cl5 -57°; C2-Si3-C6-C7 -5°; N10-C11-S12-H25 -2°; C2-Si3-C13-O14 -38°	0.82
3	C1-C2-Si3-C4 43°; C2-Si3-C4-Cl5 59°; C2-Si3-C6-C7 -5°; N10-C11-S12-H25 -1°; C2-Si3-C13-O14 -30°	1.59
4	C1-C2-Si3-C4 58°; C2-Si3-C4-Cl5 43°; C2-Si3-C6-C7 -103°; N10-C11-S12-H25 -1°; C2-Si3-C13-O14 176°; hydrogen bond O14-H···O16 2.23 Å	1.69
5	C1-C2-Si3-C4 -33°; C2-Si3-C4-Cl5 178°; C2-Si3-C6-C7 -118°; N10-C11-S12-H25 0°; C2-Si3-C13-O14 171°; hydrogen bond O16-H···O14 2.26 Å	1.78